**Vibrations of CCC/C=C/c1cccc(C2CC2)c1, C14H18, calculated (isolated molecules, harmonic)**

Frequencies (harmonic, cm-1): 22, 50, 62, 70, 94, 114, 154, 200, 240, 248, 283, 316, 349, 365, 409, 461, 496, 545, 609, 628, 706, 723, 752, 788, 795, 828, 838, 879, 894, 901, 914, 916, 937, 968, 987, 993, 1015, 1034, 1051, 1071, 1074, 1088, 1110, 1122, 1134, 1153, 1178, 1188, 1207, 1227, 1250, 1263, 1294, 1302, 1325, 1336, 1350, 1361, 1394, 1417, 1419, 1476, 1477, 1486, 1500, 1507, 1508, 1516, 1531, 1629, 1654, 1707, 3012, 3032, 3034, 3056, 3077, 3108, 3115, 3131, 3138, 3143, 3146, 3169, 3172, 3174, 3179, 3199, 3229, 3243
Zero-point energy: 737 kJ/mol
Entropy at 298.15 K (vibrations below 60 cm^-1 counted as 60): 500.5 J/(mol K)
Rotational constants (GHz): 1.063, 0.305, 0.246